# Conformers, computed (isolated molecules, atoms numbered as in the SMILES, hydrogens last, ±0.1 kcal/mol)

## C#C/C=C/N(C)CCO

conformer: shape | relative energy (kcal/mol)
- 1: C3-C4-N5-C6 -9°; C4-N5-C7-C8 -138°; N5-C7-C8-O9 58°; C7-C8-O9-H20 -46° | 0.00
- 2: C3-C4-N5-C6 4°; C4-N5-C7-C8 -77°; N5-C7-C8-O9 -67°; C7-C8-O9-H20 176° | 0.82
- 3: C3-C4-N5-C6 -10°; C4-N5-C7-C8 -75°; N5-C7-C8-O9 -58°; C7-C8-O9-H20 50° | 0.83
- 4: C3-C4-N5-C6 6°; C4-N5-C7-C8 -80°; N5-C7-C8-O9 -178°; C7-C8-O9-H20 -178° | 1.59
- 5: C3-C4-N5-C6 170°; C4-N5-C7-C8 -108°; N5-C7-C8-O9 62°; C7-C8-O9-H20 -55° | 1.64

## F[SiH2]OCCCl

- 1: F1-Si2-O3-C4 86°; Si2-O3-C4-C5 120°; O3-C4-C5-Cl6 -67° | 0.00
- 2: F1-Si2-O3-C4 -68°; Si2-O3-C4-C5 104°; O3-C4-C5-Cl6 178° | 0.17
- 3: F1-Si2-O3-C4 -69°; Si2-O3-C4-C5 -168°; O3-C4-C5-Cl6 -180° | 0.31
- 4: F1-Si2-O3-C4 -69°; Si2-O3-C4-C5 94°; O3-C4-C5-Cl6 64° | 1.08
- 5: F1-Si2-O3-C4 179°; Si2-O3-C4-C5 -179°; O3-C4-C5-Cl6 180° | 2.09

## COCCC(=O)N(C)C

- 1: C1-O2-C3-C4 180°; O2-C3-C4-C5 -180°; C3-C4-C5-O6 -1°; C4-C5-N7-C8 -174° | 0.00
- 2: C1-O2-C3-C4 176°; O2-C3-C4-C5 -67°; C3-C4-C5-O6 -77°; C4-C5-N7-C8 -15° | 0.02
- 3: C1-O2-C3-C4 168°; O2-C3-C4-C5 -75°; C3-C4-C5-O6 -20°; C4-C5-N7-C8 -4° | 0.77
- 4: C1-O2-C3-C4 -178°; O2-C3-C4-C5 -179°; C3-C4-C5-O6 -94°; C4-C5-N7-C8 178° | 1.37
- 5: C1-O2-C3-C4 -80°; O2-C3-C4-C5 -178°; C3-C4-C5-O6 -3°; C4-C5-N7-C8 175° | 1.67